## Isomers (computed, isolated molecules, 298.15 K)

### C13H12OS (±3 kJ/mol)

isomer	enthalpy above the lowest of these (kJ/mol)
COc1ccc(-c2ccc(S)cc2)cc1	0
SCOc1cccc(-c2ccccc2)c1	0
O=C[C@H](Cc1cccs1)c1ccccc1	9
C/C(=C\Oc1ccccc1)c1cccs1	58
C=C(C)c1ccc(Oc2ccccc2)s1	74

### C9H6BrF3O (±1 kJ/mol)

isomer	enthalpy above the lowest of these (kJ/mol)
FC(F)(F)c1ccc([C@H]2O[C@@H]2Br)cc1	0
FC(F)(F)c1ccc([C@H]2O[C@H]2Br)cc1	3

### C9H13BrO (±0.9 kJ/mol)

isomer	enthalpy above the lowest of these (kJ/mol)
O=C1CC[C@H](Br)C[C@H]1C1CC1	0
O=C1CC[C@H](Br)C[C@@H]1C1CC1	3